Reaction thermochemistry, computed (gas phase, 298.15 K, ±2 kJ/mol)

| reaction | type | reaction enthalpy (kJ/mol) | Gibbs energy of reaction (kJ/mol) |
| --- | --- | --- | --- |
| CC(O)C(O)CO -> CC(O)C(=O)CO + hydrogen ([H][H]) | reverse of the hydrogenation of the C=O bond | 66.9 | 27.2 |
| CC(=O)C(O)N(C)C + methanol (CO) -> CN(C)C(O)C(=O)CO + methane (C) | reverse of the exchange of groups with methane | -23.9 | -10.9 |
| CS(=O)C(O)C(=O)C(O)Cl + hydrogen chloride (Cl) -> CS(=O)C(O)C(=O)CO + chlorine (ClCl) | reverse of the chlorination of a saturated carbon | 121.9 | 117.9 |
| N#CCC(=O)C(=O)CO + hydrogen ([H][H]) -> N#CCC(O)C(=O)CO | reverse of the loss of hydrogen from the alcohol | -91.7 | -52.5 |
| ammonia (N) + O=C(O)C(O)C(=O)CO -> NC(=O)C(O)C(=O)CO + water (O) | reverse of the hydrolysis of the C(=O)-N bond | -23.0 | -23.8 |
| CC(=O)C(N)O + methanol (CO) -> NC(O)C(=O)CO + methane (C) | reverse of the exchange of groups with methane | -22.5 | -9.8 |
| NCC(=O)C(=O)CO + hydrogen ([H][H]) -> NCC(O)C(=O)CO | reverse of the loss of hydrogen from the alcohol | -88.3 | -47.2 |
| CC(=O)C(O)C1CC1 + methanol (CO) -> O=C(CO)C(O)C1CC1 + methane (C) | reverse of the exchange of groups with methane | -21.6 | -12.4 |
| OCC(O)(O)C(O)C1CO1 -> O=C(CO)C(O)C1CO1 + water (O) | reverse of the hydration of the carbonyl group | 28.7 | -20.3 |
| 1-propanol (CCCO) + O=C(CO)CO -> O=C(CO)C(O)CCO + methane (C) | reverse of the exchange of groups with methane | -34.5 | -22.5 |
| N#CC(O)(CO)C(O)F -> O=C(CO)C(O)F + hydrogen cyanide (C#N) | reverse of the addition of hydrogen cyanide to the carbonyl group | 49.3 | -0.1 |
| O=C(CO)C(O)(S)Cl + hydrogen chloride (Cl) -> O=C(CO)C(O)S + chlorine (ClCl) | reverse of the chlorination of a saturated carbon | 117.5 | 113.9 |